Electron affinities of radicals (computed, gas phase, 298.15 K, machine-learned potential, ±0.5 kcal/mol)

radical	anion	electron affinity (kcal/mol)
C=CCS[CH]C(=O)O	C=CCS[CH-]C(=O)O	46.4
C=CCSCC([O])=O	C=CCSCC(=O)[O-]	81.1